Calculated isomers (isolated molecules, 298.15 K):

C3H4Cl2 (±0.007 eV):

isomer	relative enthalpy (eV)
Cl/C=C\CCl	0.000
Cl/C=C/CCl	0.010

C8H11N3O6S2 (±0.04 eV):

isomer	relative enthalpy (eV)
CC(=O)c1c(S(N)(=O)=O)ccc(NO)c1S(N)(=O)=O	0.000
C[C@H](C=O)Oc1c(/C(=N/O)NO)csc1S(N)(=O)=O	2.215

C13H14ClFN6O (±0.014 eV):

isomer	relative enthalpy (eV)
FCOc1ncnc(NC[C@H]2Cc3ccnnc3[C@H](Cl)C2)n1	0.000
FCOc1ncnc(NC[C@H]2Cc3ccnnc3[C@@H](Cl)C2)n1	0.085